# Computed bonds broken and formed (isolated molecules, 298.15 K, bond dissociation enthalpies in kcal/mol, machine-learned potential, ±0.6 kcal/mol)

C=C(C)C=CC(C=O)CC(=O)O + S -> C=C(C)C=CS + O=CCCC(=O)O; broken C-C in C=C(C)C=CC(C=O)CC(=O)O 92.5, S-H in S 90.9; formed C-S in C=C(C)C=CS 87.1, C-H in O=CCCC(=O)O 92.2; ΔH 183.4 - 179.3 = 4.1 kcal/mol